Geometry and vibrations of CO[C@H]1CCC[C@@H]2CC[C@H](O[C@H]3C[C@H](C)[C@H](NO)C3)CC[C@H]21, C18H33NO3, computed (isolated molecules, Å, at the energy minimum)

55
CO[C@H]1CCC[C@@H]2CC[C@H](O[C@H]3C[C@H](C)[C@H](NO)C3)CC[C@H]21 C18H33NO3
C -3.21 -3.60 -2.01
O -2.31 -2.86 -1.22
C -2.83 -2.57 0.08
C -3.00 -3.85 0.90
C -2.79 -3.58 2.39
C -1.35 -3.10 2.64
C -0.75 -2.35 1.44
C 0.45 -1.51 1.88
C 1.49 -1.28 0.80
C 1.10 -0.31 -0.30
O 1.03 0.98 0.30
C 1.15 2.06 -0.61
C 0.69 3.33 0.11
C 1.63 4.44 -0.37
C 1.21 4.99 -1.73
C 2.97 3.68 -0.42
N 3.98 4.40 -1.17
O 5.24 3.73 -0.92
C 2.61 2.33 -1.04
C -0.20 -0.67 -1.03
C -1.46 -0.44 -0.19
C -1.88 -1.58 0.76
H -4.18 -3.09 -2.07
H -2.78 -3.67 -3.00
H -3.37 -4.60 -1.62
H -3.80 -2.08 -0.05
H -3.99 -4.29 0.73
H -2.26 -4.57 0.56
H -3.00 -4.47 2.97
H -3.50 -2.82 2.72
H -0.71 -3.96 2.88
H -1.33 -2.44 3.51
H -0.38 -3.10 0.72
H 0.10 -0.55 2.29
H 0.94 -2.03 2.71
H 2.41 -0.90 1.25
H 1.74 -2.24 0.33
H 1.91 -0.30 -1.04
H 0.53 1.86 -1.48
H 0.83 3.16 1.18
H -0.36 3.56 -0.07
H 1.68 5.26 0.35
H 0.22 5.45 -1.65
H 1.15 4.20 -2.48
H 1.91 5.74 -2.10
H 3.30 3.52 0.62
H 4.11 5.30 -0.73
H 5.55 3.53 -1.80
H 3.27 1.53 -0.70
H 2.70 2.40 -2.12
H -0.14 -1.70 -1.37
H -0.27 -0.06 -1.93
H -2.30 -0.24 -0.86
H -1.30 0.47 0.40
H -2.46 -1.11 1.56

Vibrational wavenumbers, cm⁻¹: 9, 27, 28, 51, 87, 89, 98, 109, 113, 155, 165, 199, 205, 219, 227, 235, 256, 280, 282, 299, 304, 320, 343, 358, 365, 396, 410, 445, 462, 470, 475, 486, 510, 529, 588, 634, 651, 667, 704, 751, 802, 811, 830, 852, 866, 872, 881, 889, 914, 923, 931, 937, 955, 967, 976, 986, 996, 1021, 1028, 1038, 1057, 1058, 1070, 1086, 1094, 1105, 1115, 1118, 1128, 1138, 1146, 1151, 1158, 1167, 1178, 1185, 1189, 1210, 1216, 1221, 1232, 1238, 1248, 1257, 1282, 1286, 1287, 1294, 1319, 1324, 1332, 1343, 1343, 1349, 1351, 1356, 1360, 1370, 1371, 1379, 1382, 1383, 1391, 1394, 1401, 1406, 1409, 1416, 1420, 1421, 1427, 1477, 1479, 1483, 1486, 1489, 1490, 1495, 1496, 1498, 1501, 1505, 1505, 1506, 1513, 1519, 2956, 2982, 2993, 2996, 2997, 3010, 3018, 3023, 3026, 3026, 3029, 3037, 3038, 3038, 3041, 3048, 3055, 3055, 3059, 3062, 3065, 3076, 3081, 3085, 3088, 3097, 3106, 3109, 3119, 3124, 3131, 3461, 3840
Zero-point energy: 315.0 kcal/mol
Entropy at 298.15 K (vibrations below 60 cm^-1 counted as 60): 645.7 J/(mol K)
Rotational constants (GHz): 0.645, 0.111, 0.105